## Geometry and vibrations of CO[C@]1(C)CCCS1, C6H12OS (calculated, isolated molecules, Å, at the energy minimum)

20
CO[C@]1(C)CCCS1 C6H12OS
H 2.105 -0.814 1.357
H -0.793 2.232 -1.920
C -0.205 -0.408 0.162
C -0.183 2.281 0.160
H 1.570 -2.433 0.835
O 1.014 -0.854 -0.403
C -0.257 1.606 -1.206
H -1.968 -1.200 1.096
H -0.480 -1.923 1.696
S 0.054 0.947 1.384
H -1.077 -2.362 0.088
C -0.945 0.269 -0.982
C 1.923 -1.458 0.494
C -0.979 -1.545 0.805
H -1.113 2.795 0.396
H -1.986 0.420 -0.691
H 2.851 -1.592 -0.055
H -0.914 -0.375 -1.862
H 0.746 1.429 -1.589
H 0.638 2.989 0.235

Vibrational wavenumbers, cm⁻¹: 89, 121, 194, 205, 252, 267, 328, 346, 400, 463, 511, 577, 600, 701, 798, 865, 906, 913, 963, 1013, 1045, 1084, 1105, 1138, 1172, 1182, 1208, 1223, 1253, 1269, 1301, 1352, 1372, 1408, 1470, 1478, 1489, 1491, 1498, 1506, 1514, 1520, 3017, 3042, 3051, 3063, 3067, 3082, 3106, 3116, 3122, 3131, 3139, 3141
Zero-point energy: 109.6 kcal/mol
Entropy at 298.15 K (vibrations below 60 cm^-1 counted as 60): 381.0 J/(mol K)
Rotational constants (GHz): 2.451, 1.473, 1.386